## Conformers (computed, isolated molecules, atoms numbered as in the SMILES, hydrogens last, from a machine-learned potential, ±0.4 kJ/mol)

### O=[N+]([O-])c1ccc(/C=C/C=C/C=C\[C@@H]2CO2)cc1

| conformer | shape | relative energy (kJ/mol) |
| --- | --- | --- |
| 1 | O1-N2-C4-C5 180°; C6-C7-C8-C9 -4°; C8-C9-C10-C11 179°; C10-C11-C12-C13 178°; C12-C13-C14-C15 -148° | 0.00 |
| 2 | O1-N2-C4-C5 180°; C6-C7-C8-C9 -12°; C8-C9-C10-C11 178°; C10-C11-C12-C13 178°; C12-C13-C14-C15 -151° | 0.21 |
| 3 | O1-N2-C4-C5 -2°; C6-C7-C8-C9 176°; C8-C9-C10-C11 179°; C10-C11-C12-C13 180°; C12-C13-C14-C15 76° | 3.00 |
| 4 | O1-N2-C4-C5 0°; C6-C7-C8-C9 7°; C8-C9-C10-C11 -180°; C10-C11-C12-C13 -37°; C12-C13-C14-C15 178° | 12.77 |
| 5 | O1-N2-C4-C5 180°; C6-C7-C8-C9 171°; C8-C9-C10-C11 -18°; C10-C11-C12-C13 180°; C12-C13-C14-C15 82° | 16.18 |

### O=[N+]([O-])c1ccc(/C=C/C=C\C=C\[C@@H]2CO2)cc1

| conformer | shape | relative energy (kJ/mol) |
| --- | --- | --- |
| 1 | O1-N2-C4-C5 -179°; C6-C7-C8-C9 -10°; C8-C9-C10-C11 178°; C10-C11-C12-C13 -180°; C12-C13-C14-C15 -152° | 0.00 |
| 2 | O1-N2-C4-C5 179°; C6-C7-C8-C9 176°; C8-C9-C10-C11 180°; C10-C11-C12-C13 -180°; C12-C13-C14-C15 69° | 0.58 |
| 3 | O1-N2-C4-C5 -180°; C6-C7-C8-C9 173°; C8-C9-C10-C11 180°; C10-C11-C12-C13 179°; C12-C13-C14-C15 67° | 0.77 |

### O=[N+]([O-])c1ccc(\C=C/C=C/C=C/[C@@H]2CO2)cc1

| conformer | shape | relative energy (kJ/mol) |
| --- | --- | --- |
| 1 | O1-N2-C4-C5 0°; C6-C7-C8-C9 -41°; C8-C9-C10-C11 176°; C10-C11-C12-C13 -180°; C12-C13-C14-C15 -151° | 0.00 |
| 2 | O1-N2-C4-C5 179°; C6-C7-C8-C9 40°; C8-C9-C10-C11 -176°; C10-C11-C12-C13 -179°; C12-C13-C14-C15 68° | 2.13 |
| 3 | O1-N2-C4-C5 -179°; C6-C7-C8-C9 143°; C8-C9-C10-C11 176°; C10-C11-C12-C13 180°; C12-C13-C14-C15 68° | 2.25 |

### CCc1ccnc(Cc2ccccc2)n1

| conformer | shape | relative energy (kJ/mol) |
| --- | --- | --- |
| 1 | C1-C2-C3-C4 -109°; N6-C7-C8-C9 95°; C7-C8-C9-C10 -81° | 0.00 |
| 2 | C1-C2-C3-C4 104°; N6-C7-C8-C9 -93°; C7-C8-C9-C10 81° | 0.02 |
| 3 | C1-C2-C3-C4 -102°; N6-C7-C8-C9 90°; C7-C8-C9-C10 84° | 0.02 |
| 4 | C1-C2-C3-C4 107°; N6-C7-C8-C9 88°; C7-C8-C9-C10 89° | 0.38 |
| 5 | C1-C2-C3-C4 109°; N6-C7-C8-C9 92°; C7-C8-C9-C10 97° | 0.43 |